Geometry and vibrations (calculated, isolated molecules, Å, at the energy minimum):

CP(C)[C@H]1CCS[C@@H]1S(N)(=O)=O, C6H14NO2PS2:

Vibrational wavenumbers, cm⁻¹: 45, 61, 72, 134, 148, 166, 193, 211, 221, 242, 244, 270, 283, 311, 353, 355, 456, 489, 508, 544, 556, 617, 690, 709, 729, 749, 800, 822, 829, 875, 884, 896, 918, 928, 967, 1000, 1017, 1075, 1083, 1135, 1180, 1200, 1203, 1210, 1258, 1304, 1319, 1336, 1338, 1364, 1408, 1460, 1466, 1475, 1478, 1481, 1492, 1590, 3024, 3032, 3035, 3040, 3070, 3079, 3099, 3113, 3119, 3129, 3135, 3144, 3532, 3653
Zero-point energy: 5.663 eV
Entropy at 298.15 K (vibrations below 60 cm^-1 counted as 60): 495.5 J/(mol K)
Rotational constants (GHz): 0.903, 0.539, 0.404

26
C6H14NO2PS2
C -0.12 0.07 0.43
H 2.37 0.01 -3.28
O 0.36 2.21 -1.75
H -0.65 1.41 2.06
H 1.86 2.26 2.17
H 2.83 1.43 -2.47
H -0.77 -2.26 -1.48
H -2.67 -2.16 2.09
H -2.24 -1.43 -0.97
O -0.18 -0.00 -2.76
H -1.96 -3.12 -0.50
S 0.71 0.86 -2.06
S 2.48 0.88 0.33
N 2.09 0.91 -2.93
H 0.96 2.70 0.70
C 0.23 0.89 1.68
C 1.33 1.88 1.31
P -0.64 -1.65 0.88
H 0.60 0.23 2.46
H -0.95 0.56 -0.10
H -1.81 -0.82 2.85
H -2.77 -0.54 1.38
C 1.11 0.04 -0.50
C -1.49 -2.15 -0.66
H 1.43 -0.97 -0.77
C -2.11 -1.24 1.89

CP(C)[C@H]1CCSCC[C@@H]1CC(=O)[C@H]1CCCc2ccccc21, C20H29OPS:

Vibrational wavenumbers, cm⁻¹: 18, 40, 54, 69, 76, 85, 91, 103, 132, 153, 173, 181, 194, 194, 200, 207, 240, 250, 261, 294, 299, 322, 329, 337, 353, 380, 424, 426, 455, 464, 468, 491, 509, 550, 562, 596, 634, 665, 670, 685, 707, 719, 726, 733, 751, 759, 770, 826, 827, 832, 861, 869, 885, 890, 894, 900, 906, 910, 960, 963, 970, 977, 998, 1005, 1015, 1017, 1049, 1058, 1060, 1073, 1088, 1109, 1110, 1136, 1144, 1169, 1171, 1175, 1186, 1190, 1219, 1222, 1238, 1242, 1259, 1263, 1276, 1282, 1298, 1308, 1311, 1315, 1319, 1331, 1331, 1346, 1352, 1359, 1371, 1376, 1382, 1388, 1392, 1414, 1458, 1462, 1467, 1470, 1471, 1475, 1477, 1479, 1485, 1488, 1490, 1495, 1508, 1529, 1624, 1651, 1748, 2990, 3008, 3018, 3021, 3021, 3026, 3028, 3032, 3040, 3047, 3049, 3056, 3067, 3071, 3074, 3087, 3092, 3093, 3108, 3110, 3114, 3119, 3122, 3122, 3135, 3155, 3166, 3185, 3200
Zero-point energy: 12.259 eV
Entropy at 298.15 K (vibrations below 60 cm^-1 counted as 60): 659.7 J/(mol K)
Rotational constants (GHz): 0.290, 0.199, 0.188

52
C20H29OPS
H -0.69 -2.07 -2.80
C 0.83 0.77 -2.03
H 1.48 -2.35 -1.83
H -0.85 -2.89 2.36
H 1.61 1.23 0.63
C -0.45 -0.02 2.01
C 2.23 0.23 -1.88
C -0.46 -2.94 1.35
C -1.76 1.81 -2.26
H 2.50 -0.37 -3.92
H -2.77 2.20 -2.35
C -2.61 -1.20 1.25
P 0.18 1.48 2.92
C 2.52 -0.84 -2.93
H -2.26 -0.09 -3.12
H 3.52 -1.24 -2.77
H 2.93 1.07 -2.00
H -2.48 0.75 2.05
H 2.49 0.05 1.61
C 0.54 2.08 -1.63
C 0.08 -1.38 -3.16
H 1.39 -2.48 0.36
H -0.02 -0.55 -0.02
C 2.58 -0.32 -0.47
H 1.34 2.70 -1.23
C -1.85 0.12 1.41
H 1.41 -2.19 2.09
C -0.18 -0.01 -2.60
C -1.03 1.51 4.30
H -0.29 3.81 2.49
H 1.70 -2.75 -3.52
O 3.49 -1.12 -0.36
H -1.55 2.81 1.74
H -3.57 -1.01 0.77
H -0.86 0.65 4.95
C 1.46 -1.93 -2.84
C 0.80 -2.08 1.19
H -0.24 -3.98 1.14
H 0.04 2.96 0.98
C 1.83 0.17 0.74
S -1.84 -2.50 0.25
H -1.78 0.62 0.44
C -1.47 0.53 -2.69
H -0.04 -1.32 -4.25
C 0.52 -0.60 0.93
H -0.95 3.61 -1.42
H -0.50 -0.74 2.83
H -0.85 2.41 4.89
C -0.48 2.89 1.93
C -0.74 2.60 -1.73
H -2.07 1.52 3.97
H -2.82 -1.63 2.23

CP(C)[C@H]1CCSCC[C@@H]1CC(=O)[C@@H]1CCCc2ccccc21, C20H29OPS:

Vibrational wavenumbers, cm⁻¹: 19, 44, 51, 57, 70, 76, 85, 98, 138, 148, 172, 189, 197, 213, 223, 230, 241, 264, 277, 282, 297, 310, 331, 333, 352, 366, 412, 426, 439, 462, 487, 498, 507, 518, 559, 590, 652, 668, 679, 692, 708, 720, 726, 733, 758, 774, 804, 819, 834, 839, 850, 874, 879, 890, 894, 905, 918, 920, 963, 966, 971, 975, 990, 1004, 1021, 1030, 1045, 1058, 1072, 1074, 1100, 1111, 1120, 1132, 1141, 1173, 1175, 1176, 1194, 1199, 1213, 1228, 1233, 1257, 1260, 1264, 1276, 1288, 1308, 1314, 1322, 1323, 1329, 1332, 1335, 1351, 1352, 1367, 1375, 1379, 1385, 1390, 1399, 1406, 1465, 1466, 1471, 1474, 1478, 1480, 1485, 1486, 1488, 1492, 1494, 1496, 1506, 1529, 1624, 1649, 1739, 2990, 3013, 3016, 3021, 3022, 3026, 3029, 3040, 3043, 3046, 3051, 3061, 3061, 3070, 3071, 3075, 3084, 3097, 3100, 3104, 3108, 3108, 3109, 3136, 3145, 3165, 3174, 3189, 3203
Zero-point energy: 12.278 eV
Entropy at 298.15 K (vibrations below 60 cm^-1 counted as 60): 660.8 J/(mol K)
Rotational constants (GHz): 0.289, 0.204, 0.169

52
C20H29OPS
H 0.54 -1.11 1.62
C -1.59 -2.10 -2.08
C 2.09 1.12 -1.48
H 2.13 -3.03 -1.91
C 1.04 -2.91 0.55
H -0.94 2.06 -3.34
C 0.61 1.82 0.54
H -1.24 -3.57 1.85
H 0.41 2.85 0.21
C 0.37 -2.18 1.70
H -2.30 1.30 1.11
C 2.00 1.43 0.02
C -1.60 0.48 0.94
S 1.25 2.31 -2.55
H -0.50 3.40 3.82
H 2.70 2.24 0.23
C 0.48 -2.56 -3.20
H 2.37 0.55 0.56
H 1.06 -2.66 -4.10
C -0.87 -2.23 -3.26
P 0.70 1.87 2.40
H 0.81 -2.49 2.65
C -0.99 -2.29 -0.84
H 2.01 3.91 1.95
H -0.62 3.93 2.13
H 3.14 1.12 -1.78
C -0.65 3.06 2.79
C 2.10 3.05 2.62
H -1.61 -2.01 2.56
H 2.08 3.39 3.65
C -1.84 -2.10 0.41
H 1.02 -3.98 0.74
C 0.36 -2.64 -0.77
H -1.35 -2.08 -4.21
H 1.70 0.13 -1.71
H 2.09 -2.63 0.47
C -0.39 1.53 -2.57
H -2.73 -2.73 0.30
C 1.08 -2.76 -1.96
C -1.12 -2.49 1.71
H -0.01 -0.01 -0.39
H -0.26 0.50 -2.90
C -1.18 1.57 -1.27
H 3.05 2.56 2.45
H -1.16 0.20 1.90
C -0.50 0.91 -0.05
O -3.53 -0.49 -0.03
H -1.42 2.60 -1.00
H -2.13 1.06 -1.46
H -2.64 -1.83 -2.12
C -2.42 -0.68 0.42
H -1.63 2.59 2.73

CP(C)[C@H]1CCc2[nH]nnc2C1, C8H14N3P:

Vibrational wavenumbers, cm⁻¹: 50, 66, 125, 150, 193, 210, 232, 244, 272, 285, 293, 309, 383, 463, 478, 555, 669, 678, 695, 719, 727, 740, 781, 826, 872, 884, 891, 929, 948, 965, 1002, 1022, 1064, 1075, 1103, 1166, 1177, 1201, 1228, 1251, 1282, 1284, 1315, 1328, 1335, 1336, 1372, 1386, 1402, 1466, 1471, 1476, 1483, 1488, 1489, 1500, 1532, 1649, 2988, 3022, 3023, 3024, 3031, 3037, 3076, 3092, 3094, 3111, 3112, 3128, 3131, 3669
Zero-point energy: 5.954 eV
Entropy at 298.15 K (vibrations below 60 cm^-1 counted as 60): 451.5 J/(mol K)
Rotational constants (GHz): 1.967, 0.460, 0.391

26
C8H14N3P
C -1.86 0.85 -0.96
C 2.43 1.98 0.27
H 0.07 0.56 0.95
N -3.57 -1.02 -0.49
H -4.45 -0.60 -0.74
H 2.17 -0.12 2.27
N -3.55 -2.28 -0.04
C -1.53 -1.51 -0.07
H -0.12 0.25 -2.08
H 3.79 -0.33 1.57
H 1.90 2.24 1.19
H 3.49 2.17 0.42
H -2.35 1.17 -1.88
C 2.73 -0.53 1.42
H 2.59 -1.61 1.40
C -2.32 -0.49 -0.53
H 2.09 2.63 -0.54
H 0.26 -1.85 1.03
H -2.11 1.60 -0.19
H 0.45 -1.97 -0.72
C 0.36 0.07 0.01
N -2.31 -2.59 0.22
C -0.34 0.79 -1.15
C -0.05 -1.41 0.08
P 2.20 0.21 -0.17
H 0.05 1.80 -1.27

CP(C)[C@H]1CCc2ccccc2[C@H]1NCc1ccccc1, C19H24NP:

Vibrational wavenumbers, cm⁻¹: 11, 35, 45, 54, 76, 90, 111, 137, 176, 187, 192, 212, 228, 230, 248, 266, 288, 307, 336, 365, 385, 414, 421, 452, 477, 483, 549, 568, 584, 620, 627, 646, 685, 710, 715, 722, 736, 752, 758, 783, 786, 820, 825, 862, 867, 878, 894, 908, 924, 931, 950, 958, 962, 976, 993, 1000, 1007, 1018, 1021, 1032, 1048, 1058, 1080, 1101, 1109, 1134, 1148, 1171, 1172, 1176, 1194, 1199, 1212, 1231, 1238, 1265, 1272, 1276, 1303, 1313, 1320, 1328, 1336, 1341, 1358, 1366, 1376, 1388, 1396, 1466, 1472, 1476, 1480, 1485, 1486, 1487, 1492, 1507, 1523, 1527, 1534, 1625, 1634, 1650, 1654, 2985, 2989, 3016, 3017, 3019, 3040, 3051, 3060, 3067, 3084, 3104, 3106, 3123, 3132, 3162, 3164, 3165, 3176, 3185, 3187, 3193, 3202, 3204, 3536
Zero-point energy: 10.518 eV
Entropy at 298.15 K (vibrations below 60 cm^-1 counted as 60): 602.3 J/(mol K)
Rotational constants (GHz): 0.352, 0.245, 0.160

45
C19H24NP
H 4.52 3.28 1.72
C -0.35 -0.26 -0.15
C 2.38 3.08 1.82
C 0.66 -0.38 2.92
C 1.22 2.76 1.13
H -1.77 1.15 -0.59
C -1.53 -2.25 -3.17
C -1.69 -1.73 3.53
C -0.49 -2.07 -4.06
H -2.75 -1.92 3.37
H 0.81 -0.20 3.98
H -2.50 -3.10 -0.65
H 4.63 2.62 -0.67
C 2.51 2.34 -0.85
H 2.33 3.36 2.86
C 0.68 -0.80 -2.39
C 0.63 -1.35 -3.66
H -1.55 -1.52 4.59
H 1.21 0.37 2.37
C 3.62 3.03 1.18
H 1.05 -1.37 2.67
C 1.27 2.39 -0.21
H -3.04 -0.24 0.20
C 3.68 2.66 -0.16
H 1.47 -1.22 -4.34
H -3.22 -1.71 1.11
H 0.25 1.70 -1.96
P -1.14 -0.26 2.56
H -1.12 -2.63 3.28
H 1.56 -0.25 -2.07
C -0.39 -0.95 -1.50
H -0.54 -2.49 -5.05
C -1.16 -1.04 0.88
H -0.70 -2.03 0.97
H 0.69 -0.20 0.17
H -0.58 2.98 -1.08
C -2.59 -1.22 0.36
H 2.56 2.05 -1.89
N -0.83 1.13 -0.20
H 0.26 2.77 1.63
H -3.57 -1.95 -1.42
C 0.00 2.06 -0.96
C -1.50 -1.71 -1.88
C -2.61 -2.05 -0.92
H -2.39 -2.84 -3.47